# Reaction enthalpies from bond strengths, calculated (isolated molecules, 298.15 K, bond dissociation enthalpies in kJ/mol, from a machine-learned potential, ±2 kJ/mol)

COc1cc(C(C)=O)cc(S(C)(=O)=O)c1 + Cl (hydrogen chloride) → COc1cc(C(=O)CCl)cc(S(C)(=O)=O)c1 + [H][H] (hydrogen)
Broken: C-H in COc1cc(C(C)=O)cc(S(C)(=O)=O)c1 404.9, Cl-H in Cl (hydrogen chloride) 431.1
Formed: C-Cl in COc1cc(C(=O)CCl)cc(S(C)(=O)=O)c1 316.1, H-H in [H][H] (hydrogen) 435.4
ΔH = 836.0 - 751.5 = 84.5 kJ/mol

COc1cc(C)cc(C=O)c1 + F (hydrogen fluoride) → O=CF + COc1cccc(C)c1
Broken: C-C in COc1cc(C)cc(C=O)c1 417.2, F-H in F (hydrogen fluoride) 570.3
Formed: C-F in O=CF 504.0, C-H in COc1cccc(C)c1 469.7
ΔH = 987.5 - 973.7 = 13.8 kJ/mol